Computed deprotonation enthalpies of FC(F)(CCC1CCCC2CCCC21)c1nnn[nH]1 (isolated molecules, 298.15 K, ±0.03 eV):

ion formed: atom, deprotonation enthalpy (eV)
- FC(F)(CCC1CCCC2CCCC21)c1nnn[n-]1: N, 13.926